Heats of reaction (calculated, isolated molecules, 298.15 K, ±3 kJ/mol)

reaction	type	heat of reaction (kJ/mol)	Gibbs energy of reaction (kJ/mol)	log10 K
c1cnc2c(n1)OCO2 + ClCl ⇌ ClC1Oc2nccnc2O1 + Cl	chlorination of a saturated carbon	-132.7	-129.3	22.7
c1cnc2c(n1)OCO2 + O[N+](=O)[O-] ⇌ O=[N+]([O-])c1cnc2c(n1)OCO2 + O	nitration of the aromatic ring with nitric acid	-109.8	-106.1	18.6
c1cnc2c(n1)OCO2 + ClCl ⇌ Clc1cnc2c(n1)OCO2 + Cl	chlorination of the aromatic ring	-117.6	-117.3	20.6
COC(=O)CN=CSC + ClCl ⇌ CSC=NCC(=O)OCCl + Cl	chlorination of a saturated carbon	-111.2	-108.7	19.0
COC(=O)CN=CSC + C ⇌ CCN=CSC + COC=O	exchange of groups with methane	26.4	17.5	-3.1
COC(=O)CN=CSC + [H][H] ⇌ COC(=O)CNCSC	hydrogenation of the C=N bond	-88.4	-48.8	8.5
COC(=O)CN=CSC + OO ⇌ COC(=O)CN=CS(C)=O + O	oxidation of the sulfur atom with hydrogen peroxide	-182.4	-178.0	31.2